# Dissociation curves (calculated, gas phase, molecules kept rigid in the shapes that they have in contact, zero with the same shapes far apart, machine-learned potential, ±0.4 kJ/mol)

## CC[C@@H](C)CCl and hydrogen cyanide, C#N, Cl···C

distance (Å): interaction energy (kJ/mol)
3.00: -9.4
3.20: -15.5
3.40: -16.9
3.60: -16.1
3.80: -14.4
4.10: -11.5
4.40: -9.0
4.90: -6.0
5.40: -4.1
6.40: -2.0
7.40: -1.2
9.40: -0.5

## C[S@@](=O)CCO and methyl formate, COC=O, S···O

2.99: -15.5
3.19: -21.2
3.39: -22.6
3.59: -21.7
3.79: -19.7
4.09: -16.1
4.39: -12.8
4.89: -8.6
5.39: -5.8
6.39: -2.9
7.39: -1.6
9.39: -0.7

## OC1=NOCC1 and tetrahydrofuran, C1CCOC1, H···O

1.28: -10.1
1.48: -45.8
1.68: -53.1
1.88: -49.4
2.08: -42.1
2.38: -31.0
2.68: -22.2
3.18: -12.8
3.68: -7.7
4.68: -3.1
5.68: -1.5
7.68: -0.5